Computed tautomers (isolated molecules, 298.15 K, ±0.4 kcal/mol)

tautomer A	tautomer B	ΔH (A to B) (kcal/mol)	ΔG (A to B) (kcal/mol)
CC(O)=Cc1ccc([N+](=O)[O-])cc1	CC(=O)Cc1ccc([N+](=O)[O-])cc1	-6.6	-7.4
CC(O)=Cc1ccc([N+](=O)[O-])cc1	C=C(O)Cc1ccc([N+](=O)[O-])cc1	4.1	4.0
CC(O)=Cc1cccs1	C=C(O)Cc1cccs1	5.7	5.5
CC(O)=Cc1cccs1	CC(=O)Cc1cccs1	-5.6	-6.3
CC=C(O)CCCO	CCC(O)=CCCO	0.0	0.0
CC=C(O)CCCO	CCC(=O)CCCO	-9.9	-10.2